Electron affinities of radicals (calculated, gas phase, 298.15 K, machine-learned potential, ±0.5 kcal/mol)

radical: anion | electron affinity (kcal/mol)
c1ccc(CC[N]CCc2ccccc2)cc1: c1ccc(CC[N-]CCc2ccccc2)cc1 | 27.1
OC[N]CC1CC1: OC[N-]CC1CC1 | 31.2
c1ccc(C[N]Cc2ccccc2)cc1: c1ccc(C[N-]Cc2ccccc2)cc1 | 31.4
OC[N]Cc1ccccc1: OC[N-]Cc1ccccc1 | 36.3
[O]CNCC1CC1: [O-]CNCC1CC1 | 47.0
[O]CNCc1ccccc1: [O-]CNCc1ccccc1 | 49.8
[S]CNCCc1ccccc1: [S-]CNCCc1ccccc1 | 51.5
[S]CNCc1ccccc1: [S-]CNCc1ccccc1 | 52.2
[S]CNCS: [S-]CNCS | 54.3
[S]CNCCl: [S-]CNCCl | 55.4
OCNC[S]: OCNC[S-] | 59.6